Relaxed molecules, computed positions (Å). Atoms in the order of the SMILES, hydrogens last

O=C(O)C[C@@H]1C=CCC[C@@H]1CCl

Bonds of each atom but hydrogen, with their lengths:
O1: C2 1.202
C2: O1 1.202, O3 1.349, C4 1.505
O3: C2 1.349, H13 0.965
C4: C2 1.505, C5 1.527, H14 1.094, H15 1.088
C5: C4 1.527, C6 1.507, C10 1.541, H16 1.095
C6: C5 1.507, C7 1.334, H17 1.086
C7: C6 1.334, C8 1.500, H18 1.083
C8: C7 1.500, C9 1.525, H19 1.093, H20 1.092
C9: C8 1.525, C10 1.529, H21 1.090, H22 1.089
C10: C5 1.541, C9 1.529, C11 1.523, H23 1.091
C11: C10 1.523, Cl12 1.790, H24 1.087, H25 1.086
Cl12: C11 1.790

Double bonds: O1=C2, C6=C7

Positions:
O1 -0.577 -0.606 3.103
C2 0.540 -0.367 2.728
O3 1.445 0.269 3.501
C4 1.111 -0.744 1.388
C5 0.045 -0.835 0.298
C6 0.662 -1.345 -0.979
C7 0.292 -0.944 -2.196
C8 -0.807 0.050 -2.430
C9 -1.624 0.288 -1.165
C10 -0.727 0.477 0.059
C11 0.230 1.651 -0.099
Cl12 -0.641 3.180 -0.425
H13 1.009 0.440 4.345
H14 1.575 -1.726 1.519
H15 1.917 -0.060 1.130
H16 -0.693 -1.564 0.648
H17 1.452 -2.083 -0.880
H18 0.800 -1.349 -3.063
H19 -0.381 0.989 -2.793
H20 -1.457 -0.309 -3.230
H21 -2.264 -0.575 -0.979
H22 -2.273 1.153 -1.291
H23 -1.354 0.672 0.930
H24 0.921 1.504 -0.925
H25 0.800 1.832 0.808

Br/C=C/c1ccccc1

Bonds of each atom but hydrogen, with their lengths:
Br1: C2 1.880
C2: Br1 1.880, C3 1.333, H10 1.077
C3: C2 1.333, C4 1.467, H11 1.084
C4: C3 1.467, C5 1.400, C9 1.397
C5: C4 1.400, C6 1.387, H12 1.081
C6: C5 1.387, C7 1.393, H13 1.080
C7: C6 1.393, C8 1.389, H14 1.081
C8: C7 1.389, C9 1.389, H15 1.081
C9: C4 1.397, C8 1.389, H16 1.082

Double bond: C2=C3
Aromatic bonds: C4:C5, C4:C9, C5:C6, C6:C7, C7:C8, C8:C9

C2=C3 E: Br1 and C4 on opposite sides

Positions:
Br1 0.396 -4.534 -0.557
C2 0.387 -2.768 0.089
C3 0.012 -1.741 -0.673
C4 -0.032 -0.337 -0.250
C5 0.330 0.091 1.033
C6 0.262 1.433 1.375
C7 -0.167 2.376 0.444
C8 -0.529 1.965 -0.832
C9 -0.461 0.620 -1.173
H10 0.707 -2.695 1.115
H11 -0.292 -1.940 -1.694
H12 0.667 -0.625 1.769
H13 0.543 1.745 2.370
H14 -0.218 3.421 0.715
H15 -0.863 2.689 -1.562
H16 -0.745 0.302 -2.168